## Bonds broken and formed, computed (gas phase, 298.15 K, bond dissociation enthalpies in kcal/mol, ±0.5 kcal/mol)

CC(=S)OCC(C)(C)C + S → CS + CC(=S)OCC(C)C
Broken: C-C in CC(=S)OCC(C)(C)C 88.1, S-H in S 90.9
Formed: C-S in CS 74.4, C-H in CC(=S)OCC(C)C 97.4
ΔH = 179.0 - 171.8 = 7.2 kcal/mol

CC(=S)OCC(N)=O + [H][H] → N + CC(=S)OCC=O
Broken: N-C in CC(=S)OCC(N)=O 100.2, H-H in [H][H] 104.1
Formed: N-H in N 107.2, C-H in CC(=S)OCC=O 89.6
ΔH = 204.3 - 196.8 = 7.5 kcal/mol